**Bonds broken and formed (calculated, isolated molecules, 298.15 K, bond dissociation enthalpies in kcal/mol, machine-learned potential, ±0.6 kcal/mol)**

COC(=O)CNC(=O)C(CBr)NC(C)=O + Cl -> COC(=O)CNC(=O)C(CCl)NC(C)=O + Br: ΔH 2.7 kcal/mol
  broken: C-Br in COC(=O)CNC(=O)C(CBr)NC(C)=O 69.9, Cl-H in Cl 103.0
  formed: C-Cl in COC(=O)CNC(=O)C(CCl)NC(C)=O 83.0, Br-H in Br 87.2

COC(=O)CNC(=O)C(CC(C)(C)C)C1CC1 + [H][H] -> CC(C)C + COC(=O)CNC(=O)C(C)C1CC1: ΔH -8.4 kcal/mol
  broken: C-C in COC(=O)CNC(=O)C(CC(C)(C)C)C1CC1 87.1, H-H in [H][H] 104.1
  formed: C-H in CC(C)C 96.8, C-H in COC(=O)CNC(=O)C(C)C1CC1 102.8

COC(=O)CNC(=O)C(CC(F)(F)F)SC + ClCl -> Cl + CSC(CC(F)(F)F)C(=O)NCC(=O)OCCl: ΔH -27.7 kcal/mol
  broken: H-C in COC(=O)CNC(=O)C(CC(F)(F)F)SC 100.0, Cl-Cl in ClCl 57.8
  formed: H-Cl in Cl 103.0, C-Cl in CSC(CC(F)(F)F)C(=O)NCC(=O)OCCl 82.5

COC(=O)CNC(=O)C(CSC)C(C)C + S -> CC(C)S + COC(=O)CNC(=O)CCSC: ΔH 3.7 kcal/mol
  broken: C-C in COC(=O)CNC(=O)C(CSC)C(C)C 78.9, S-H in S 90.9
  formed: C-S in CC(C)S 73.7, C-H in COC(=O)CNC(=O)CCSC 92.4